Isomers of C7H7F3O, computed (isolated molecules, 298.15 K, ±0.5 kcal/mol)

| isomer | relative enthalpy (kcal/mol) |
| --- | --- |
| Cc1cc(C(F)(F)F)c(C)o1 | 0.0 |
| CCc1occc1C(F)(F)F | 5.5 |
| CCc1ccc(C(F)(F)F)o1 | 6.8 |
| CCc1cocc1C(F)(F)F | 8.0 |
| CCc1ccoc1C(F)(F)F | 10.1 |
| C=C/C=C(\CF)C(=O)C(F)F | 37.6 |
| C#C[C@H]1CC[C@H](C(F)(F)F)O1 | 41.2 |